Geometry, computed (isolated molecules, Å, at the energy minimum)

19
C6H10N2S
C 0.203 1.268 -1.095
C -0.631 -0.825 0.201
H 0.504 0.642 -1.936
C 0.556 -1.696 -0.112
N 1.767 -1.409 0.656
H 0.282 -2.738 0.050
C -0.785 0.532 -0.243
H 0.806 -1.602 -1.171
H -0.286 2.155 -1.511
H 1.996 -0.428 0.530
C -1.946 1.093 0.211
H -2.310 2.089 0.017
H -1.839 -2.192 1.420
H 2.075 2.084 -0.906
H 1.571 -1.535 1.641
C -1.689 -1.225 0.967
H 1.173 2.196 0.443
S -2.861 0.008 1.166
N 1.414 1.583 -0.326
SMILES: NCc1cscc1CN